Relaxed molecules, calculated positions (Å). Atoms in the order of the SMILES, hydrogens last

atom  x (Å)   y (Å)   z (Å)
C1    1.517   0.036   0.669
N2    1.302   -1.426  0.811
N3    0.130   -1.641  1.167
N4    -0.587  -0.467  1.352
C5    0.102   0.606   0.648
C6    -0.421  0.812   -0.756
C7    -0.950  -0.285  -1.560
O8    -1.828  0.658   -0.927
H9    2.095   0.233   -0.230
H10   2.085   0.371   1.539
H11   -1.566  -0.597  1.141
H12   0.020   1.533   1.209
H13   -0.001  1.668   -1.276
H14   -0.915  -0.214  -2.639
H15   -0.981  -1.285  -1.147

Bonds of each atom but hydrogen, with their lengths:
C1: N2 1.485, C5 1.526, H9 1.087, H10 1.092
N2: C1 1.485, N3 1.244
N3: N2 1.244, N4 1.388
N4: N3 1.388, C5 1.457, H11 1.010
C5: C1 1.526, N4 1.457, C6 1.512, H12 1.087
C6: C5 1.512, C7 1.459, O8 1.426, H13 1.086
C7: C6 1.459, O8 1.436, H14 1.082, H15 1.082
O8: C6 1.426, C7 1.436

Double bond: N2=N3

SMILES: C1N=NN[C@@H]1[C@H]1CO1

atom  x (Å)   y (Å)   z (Å)
C1    -1.355  -1.366  -2.445
C2    -0.047  -1.206  -2.631
C3    0.786   -0.013  -2.250
S4    -0.153  1.349   -1.473
C5    -0.536  0.653   0.065
C6    -1.265  1.273   1.002
C7    -1.512  0.587   2.279
O8    -1.145  -0.527  2.570
O9    -2.217  1.372   3.115
C10   -2.493  0.778   4.385
C11   2.008   -0.357  -1.432
C12   2.088   -1.494  -0.736
C13   3.108   0.662   -1.437
H14   -1.963  -0.612  -1.966
H15   -1.845  -2.269  -2.779
H16   0.520   -1.995  -3.112
H17   1.129   0.466   -3.174
H18   -0.146  -0.337  0.268
H19   -1.676  2.263   0.871
H20   -1.568  0.510   4.887
H21   -3.031  1.532   4.949
H22   -3.100  -0.115  4.262
H23   1.290   -2.223  -0.741
H24   2.962   -1.714  -0.140
H25   2.738   1.631   -1.102
H26   3.499   0.796   -2.447
H27   3.925   0.356   -0.789

Bonds of each atom but hydrogen, with their lengths:
C1: C2 1.331, H14 1.081, H15 1.080
C2: C1 1.331, C3 1.504, H16 1.084
C3: C2 1.504, S4 1.828, C11 1.510, H17 1.096
S4: C3 1.828, C5 1.731
C5: S4 1.731, C6 1.339, H18 1.083
C6: C5 1.339, C7 1.470, H19 1.080
C7: C6 1.470, O8 1.208, O9 1.346
O8: C7 1.208
O9: C7 1.346, C10 1.429
C10: O9 1.429, H20 1.086, H21 1.084, H22 1.087
C11: C3 1.510, C12 1.336, C13 1.499
C12: C11 1.336, H23 1.081, H24 1.081
C13: C11 1.499, H25 1.090, H26 1.091, H27 1.087

Double bonds: C1=C2, C5=C6, C7=O8, C11=C12

C3 [C@@H]: H17, S4, C11 clockwise seen from C2
C5=C6 E: S4 and C7 on opposite sides

SMILES: C=C[C@@H](S/C=C/C(=O)OC)C(=C)C